# Heats of reaction, computed (isolated molecules, 298.15 K, ±3 kJ/mol)

reaction	type	ΔH (kJ/mol)	ΔG (kJ/mol)
CC(C)CC=CCC(C)(C)C + Cl = CC(C)CCC(Cl)CC(C)(C)C	addition of hydrogen chloride to the C=C bond	-53.3	-5.0
CC(C)CC=CCC(C)(C)C + C=CC=C = CC(C)CC1CC=CCC1CC(C)(C)C	Diels-Alder reaction with 1,3-butadiene	-146.4	-80.1
CC(C)CC=CCC(F)(F)F + O = CC(C)CCC(O)CC(F)(F)F	addition of water to the C=C bond	-36.3	12.7
CC(C)CC=CCC(F)(F)F + ClCl = CC(CCl)CC=CCC(F)(F)F + Cl	chlorination of a saturated carbon	-120.7	-117.3
CC(C)CC=CCC(N)=O + C = C=CCC(N)=O + CCC(C)C	exchange of groups with methane	28.7	20.0
CC(C)CC=CCC(N)=O + Cl = CC(C)CC(Cl)CCC(N)=O	addition of hydrogen chloride to the C=C bond	-70.9	-23.5
CC(C)CC=CCC1CC1 + ClCl = CC(CCl)CC=CCC1CC1 + Cl	chlorination of a saturated carbon	-123.6	-119.1
CC(C)CC=CCC1CC1 + [H][H] = CC(C)CC=CCC(C)C	opening of the three-membered ring with hydrogen	-159.5	-124.3
CC(C)CC=CCCN + O = CC(C)CC(O)CCCN	addition of water to the C=C bond	-36.5	10.3
CC(C)CC=CCCN + BrBr = CC(C)CC(Br)C(Br)CCN	addition of bromine to the C=C bond	-121.0	-68.8
CC(C)CC=CCCc1ccccc1 + O[N+](=O)[O-] = CC(C)CC=CCCc1ccc([N+](=O)[O-])cc1 + O	nitration of the aromatic ring with nitric acid	-129.4	-120.7
CC(C)CC=CCCc1ccccc1 + Cl = CC(C)CC(Cl)CCCc1ccccc1	addition of hydrogen chloride to the C=C bond	-62.5	-16.5
CC(C)CC=CCF + ClCl = CC(C)(Cl)CC=CCF + Cl	chlorination of a saturated carbon	-140.2	-135.6
CC(C)CC=CCF + Br = CC(C)CC(Br)CCF	addition of hydrogen bromide to the C=C bond	-74.9	-27.2
CC(C)CC=CCOP(=O)(O)O + O = CC(C)CC(O)CCOP(=O)(O)O	addition of water to the C=C bond	-53.8	-1.1
CC(C)CC=CCOP(=O)(O)O + Cl = CC(C)CC(Cl)CCOP(=O)(O)O	addition of hydrogen chloride to the C=C bond	-62.3	-16.8